**Calculated geometry (gas phase, Å, at the energy minimum)**

35
C10H18N4O3
C -0.5430 -3.7881 2.7201
C -0.3602 0.7708 0.5051
H 1.9324 2.1488 -0.5821
H -0.9627 0.3444 1.3123
H -0.1966 4.0280 0.5104
C -0.2536 3.3554 -1.5428
H 0.2536 2.2122 1.9605
H 1.0681 4.6527 -0.5168
H 1.3908 -2.9312 -0.4003
H 0.3900 3.4677 -2.4143
N -1.0514 -4.6672 0.8599
O -0.6692 1.9966 -1.5804
H -1.4647 -2.9167 -1.5038
H -1.7885 2.3606 0.1318
H -0.5362 -3.5814 3.7737
H 2.2206 3.1264 0.8409
C 1.4361 2.6579 0.2447
C 0.5035 3.7488 -0.2802
H 0.9055 -0.9675 0.4731
H -1.1246 4.0039 -1.6797
C 0.4139 -3.3710 -0.5769
O 1.0109 -0.1195 -1.3332
O -0.8548 -1.2724 -0.5464
C 0.7185 1.6498 1.1458
C -0.5210 -2.4149 -1.3022
N -1.3375 -4.7073 2.1408
N -0.1138 -3.7517 0.7195
N 0.2408 -3.1632 1.8508
C -1.3250 1.5270 -0.4019
H 0.5318 -4.2791 -1.1635
H 1.4586 0.9951 1.6116
C 0.2411 -0.4359 -0.2120
H -0.0508 -2.1369 -2.2467
H 0.5486 0.6043 -1.7830
H -2.1111 0.8536 -0.7350
SMILES: O[C@H](OCCn1ncnn1)[C@H]1CCCCOC1

43
C17H21N3O2
H -0.3778 4.1763 -1.0022
N -2.7725 -2.4287 0.2870
H 2.3297 -0.0796 -3.1738
C 1.1414 3.3164 2.6771
H -3.1504 -0.5424 -0.6004
N 0.5147 -1.4261 -2.1246
H -0.3393 -3.1711 -0.2786
C 0.5914 3.6999 1.4810
C 0.4499 2.5109 -2.0488
C 0.2374 3.2879 -0.9401
C 0.8121 2.9368 0.3073
H 0.9650 3.9043 3.5668
H 2.3586 1.8547 3.7062
H -1.5651 -2.3219 3.1088
H 2.7713 0.4979 1.6845
H -0.0226 4.5890 1.4191
N -1.8495 -1.7262 -1.7903
H 0.4062 -2.3342 -2.5695
C -2.9918 -1.5967 -0.8953
H -3.5781 -2.3532 0.8954
H 0.6283 -1.4017 2.8465
C -1.0713 -2.6331 2.1904
H -1.6517 -0.8511 1.1553
O 0.7099 -1.7599 0.8322
H 2.4347 0.1040 -0.7133
H 1.0700 -3.0618 2.4069
H 1.2688 1.0087 -4.1024
H -2.0171 -1.1883 -2.6321
C -0.5872 -1.2647 -1.2019
H -0.6090 -0.2100 -0.9062
H -0.0082 2.7771 -2.9930
H -1.1889 -3.7101 2.0727
C 0.4158 -2.2238 2.1639
C 1.8447 1.0082 -0.7854
C -1.5830 -1.9325 0.9473
C 1.3756 0.4480 -3.1741
H -3.8786 -1.9489 -1.4183
C 2.1725 1.3977 1.6341
C 1.2613 1.3515 -1.9806
O 0.3151 -0.5119 -3.2173
C 1.6237 1.7759 0.3832
C 1.9368 2.1502 2.7556
C -0.3925 -2.1179 0.0269
SMILES: c1ccc2cc(CON[C@H]3NCN[C@H]4CCO[C@H]34)ccc2c1

43
C17H21N3O2
C -0.9795 2.0988 1.3280
H -4.2870 -0.6370 2.5459
H -3.1206 -0.6904 -0.8371
C 2.4422 -0.4300 -0.4178
H -0.5826 2.7333 0.5373
C 0.9185 -0.0688 -2.7384
O -0.4373 -0.2127 1.0886
O -1.5068 -1.9808 -2.0677
C -2.1661 1.3004 0.8086
C -2.3608 -1.0330 -0.1224
H -1.2521 2.7275 2.1737
C -0.1712 -2.3200 -2.4414
N -1.6737 -2.2025 -0.6581
H 3.4232 2.7475 -1.2126
H 0.0946 0.8224 2.7699
C 4.0921 1.6493 0.4922
H 0.0846 -3.2981 -2.0322
H -0.2113 -2.3880 -3.5287
H -2.7819 1.8577 0.1009
H 4.7313 2.4435 0.8515
N -2.9985 0.8662 1.9307
C 3.3639 1.8199 -0.6581
C 3.2045 -0.5791 0.7659
H 4.5874 0.3139 2.1188
H -2.3610 -2.9518 -0.6166
C -1.4302 0.1363 0.1348
H -0.9692 0.4669 -0.8032
H -2.3970 0.6616 2.7200
C 4.0120 0.4364 1.2119
C 1.7447 0.9382 -2.3179
C 1.5748 -1.4507 -0.8791
H 0.3205 0.0563 -3.6324
C 0.0322 0.9978 1.6954
C -3.7885 -0.3191 1.6332
H 1.4843 -2.3620 -0.3021
N -3.0532 -1.4541 1.0808
H 1.8155 1.8627 -2.8768
C 0.8191 -1.2818 -2.0094
C 2.5216 0.7879 -1.1399
H 1.0332 1.2280 1.3273
H 3.1301 -1.5065 1.3186
H -2.3472 -1.7418 1.7524
H -4.5544 -0.0441 0.9054
SMILES: c1ccc2cc(CON[C@H]3NCN[C@H]4CCO[C@@H]34)ccc2c1

24
C7H13NO3
C -1.1817 0.7198 -0.4916
H -1.7017 -0.7629 1.0238
H 0.5267 -1.8932 -3.9911
H 0.7210 0.8164 4.0690
C 1.3292 -0.9039 -2.3935
H 0.7367 -1.8075 0.4898
H -0.3846 2.2003 4.2559
O -0.0904 0.7438 -1.4097
C 0.8441 -0.2970 -1.0938
C 0.1945 1.6151 3.5510
H 0.9398 2.2411 3.0649
C 0.0864 -1.2445 -0.1753
O -1.9165 1.1779 2.4800
C -0.7215 1.0307 2.5185
H -0.3992 -0.6824 -3.4219
H -0.5088 -1.9293 -0.7779
N 0.2032 -1.4466 -3.1447
H -2.0914 0.4129 -1.0127
H 1.8893 -0.1367 -2.9381
C -0.8265 -0.3009 0.5761
H 1.6947 0.1445 -0.5647
O -0.0332 0.3036 1.6188
H -1.3324 1.7129 -0.0738
H 2.0223 -1.7140 -2.1592
SMILES: CC(=O)O[C@H]1CO[C@H](CN)C1